Isomers, calculated (isolated molecules, 298.15 K)

C12H9FN2O (±0.011 eV)

| isomer | ΔH relative to the lowest isomer listed (eV) |
| --- | --- |
| O=Cc1ccc(/N=C(/F)c2ccc[nH]2)cc1 | 0.073 |
| O=Cc1ccc(/N=C(\F)c2ccc[nH]2)cc1 | 0.000 |

C9H14N2O (±0.02 eV)

| isomer | ΔH relative to the lowest isomer listed (eV) |
| --- | --- |
| CCc1cc(CCNO)ccn1 | 1.027 |
| COc1ccc(C(C)(C)C)nn1 | 0.584 |
| CC(C)(C)c1ccc(CO)nn1 | 0.458 |
| OCCNCNc1ccccc1 | 0.087 |
| CN(C)c1cccc(N)c1CO | 0.000 |

C17H22N4O3 (±0.015 eV)

| isomer | ΔH relative to the lowest isomer listed (eV) |
| --- | --- |
| C[C@@]1(CNc2ncccc2C#N)C[C@@H]2[C@H](CO)CN[C@@]2(C(=O)O)C1 | 0.736 |
| C[C@@]1(CNc2ncccc2C#N)C[C@@H]2[C@@H](CO)CN[C@@]2(C(=O)O)C1 | 0.670 |
| C[C@@]1(CNc2ncccc2C#N)C[C@@H]2[C@H](CO)CN[C@]2(C(=O)O)C1 | 0.103 |
| C[C@@]1(CNc2ncccc2C#N)C[C@@H]2[C@@H](CO)CN[C@]2(C(=O)O)C1 | 0.000 |

C10H19NO2 (±0.01 eV)

| isomer | ΔH relative to the lowest isomer listed (eV) |
| --- | --- |
| O[C@@H]1CCN[C@H]2CCCOCC[C@@H]12 | 0.170 |
| O[C@@H]1CCN[C@@H]2CCCOCC[C@H]12 | 0.044 |
| O[C@@H]1CCN[C@H]2CCCOCC[C@H]12 | 0.014 |
| O[C@@H]1CCN[C@@H]2CCCOCC[C@@H]12 | 0.000 |

C9H16O2Si (±0.01 eV)

| isomer | ΔH relative to the lowest isomer listed (eV) |
| --- | --- |
| C=C/C=C(/C(=O)CO)[Si](C)(C)C | 0.027 |
| C=C/C=C(\C(=O)CO)[Si](C)(C)C | 0.000 |

C8H11NO (±0.009 eV)

| isomer | ΔH relative to the lowest isomer listed (eV) |
| --- | --- |
| C(=C/[C@@H]1CO1)/C=N\C1CC1 | 0.216 |
| C(/C=C/[C@@H]1CO1)=N/C1CC1 | 0.122 |
| C(=C/[C@@H]1CO1)/C=N/C1CC1 | 0.052 |
| C(=C\[C@@H]1CO1)/C=N/C1CC1 | 0.000 |

C13H21ClN2O2 (±0.012 eV)

| isomer | ΔH relative to the lowest isomer listed (eV) |
| --- | --- |
| C[C@@H](N[C@@]12CCC[C@]13OC[C@@H]3C2)[C@H]1OCN[C@H]1Cl | 0.890 |
| C[C@@H](N[C@@]12CCC[C@@]13OC[C@H]3C2)[C@H]1OCN[C@H]1Cl | 0.000 |

C17H25FN2O2 (±0.014 eV)

| isomer | ΔH relative to the lowest isomer listed (eV) |
| --- | --- |
| COc1ncnc(F)c1[C@@H](C)[C@@]12CCCCC[C@@H]1COCC2 | 0.135 |
| COc1ncnc(F)c1[C@@H](C)[C@]12CCCCC[C@@H]1COCC2 | 0.125 |
| COc1ncnc(F)c1[C@@H](C)[C@@]12CCCCC[C@H]1COCC2 | 0.045 |
| COc1ncnc(F)c1[C@@H](C)[C@]12CCCCC[C@H]1COCC2 | 0.000 |